Bonds broken and formed, computed (gas phase, 298.15 K, bond dissociation enthalpies in kJ/mol, ±2 kJ/mol):

C#Cc1coc(F)n1 + C (methane) -> CF (fluoromethane) + C#Cc1cocn1: ΔH 27 kJ/mol
  broken: F-C in C#Cc1coc(F)n1 549, C-H in C (methane) 438
  formed: F-C in CF (fluoromethane) 461, C-H in C#Cc1cocn1 499

C=C(C=CNC(C)=O)CCO + C (methane) -> CC=CNC(C)=O + C=CCCO: ΔH 38 kJ/mol
  broken: C-C in C=C(C=CNC(C)=O)CCO 479, C-H in C (methane) 438
  formed: C-C in CC=CNC(C)=O 428, C-H in C=CCCO 451

CC(C)C1CC(=O)N(C(C)(C)C)C1 + N (ammonia) -> CN (methylamine) + CCC1CC(=O)N(C(C)(C)C)C1: ΔH 55 kJ/mol
  broken: C-C in CC(C)C1CC(=O)N(C(C)(C)C)C1 373, N-H in N (ammonia) 449
  formed: C-N in CN (methylamine) 352, C-H in CCC1CC(=O)N(C(C)(C)C)C1 415